**Computed enthalpies of homolysis (gas phase, 298.15 K, from a machine-learned potential, ±0.019 eV)**

**C#Cc1ccsc1**

{"bond": "C-C", "radicals_formed": "[C]#C + [c]1ccsc1", "enthalpy_of_homolysis_ev": 6.171}
{"bond": "C-H", "radicals_formed": "[C]#Cc1ccsc1 + [H]", "enthalpy_of_homolysis_ev": 5.620}
{"bond": "C-H", "radicals_formed": "C#Cc1[c]scc1 + [H]", "enthalpy_of_homolysis_ev": 5.158}
{"bond": "C-H", "radicals_formed": "C#Cc1c[c]sc1 + [H]", "enthalpy_of_homolysis_ev": 5.116}
{"bond": "C-H", "radicals_formed": "C#Cc1[c]csc1 + [H]", "enthalpy_of_homolysis_ev": 5.056}

**CNC(=O)NCS**

{"bond": "N-H", "radicals_formed": "C[N]C(=O)NCS + [H]", "enthalpy_of_homolysis_ev": 4.429}
{"bond": "N-H", "radicals_formed": "CNC(=O)[N]CS + [H]", "enthalpy_of_homolysis_ev": 4.397}
{"bond": "C-N", "radicals_formed": "C[NH] + O=[C]NCS", "enthalpy_of_homolysis_ev": 4.149}
{"bond": "C-N", "radicals_formed": "CN[C]=O + [NH]CS", "enthalpy_of_homolysis_ev": 4.099}
{"bond": "C-H", "radicals_formed": "[CH2]NC(=O)NCS + [H]", "enthalpy_of_homolysis_ev": 4.076}
{"bond": "C-H", "radicals_formed": "CNC(=O)N[CH]S + [H]", "enthalpy_of_homolysis_ev": 4.023}
{"bond": "C-N", "radicals_formed": "[CH3] + [NH]C(=O)NCS", "enthalpy_of_homolysis_ev": 3.917}
{"bond": "S-H", "radicals_formed": "CNC(=O)NC[S] + [H]", "enthalpy_of_homolysis_ev": 3.841}
{"bond": "C-N", "radicals_formed": "CNC([NH])=O + [CH2]S", "enthalpy_of_homolysis_ev": 3.713}
{"bond": "C-S", "radicals_formed": "[CH2]NC(=O)NC + [SH]", "enthalpy_of_homolysis_ev": 3.032}